## Conformers (calculated, isolated molecules, atoms numbered as in the SMILES, hydrogens last, ±0.4 kJ/mol)

### CO[C@@H]1CC[C@@]23CCN[C@@]2(C#Cn2cnnc2)[C@@H]([N+](=O)[O-])C[C@@H]13

conformer	shape	ΔE (kJ/mol)
1	C1-O2-C3-C4 -79°; C10-C18-N19-O20 -65°	0.00
2	C1-O2-C3-C4 -169°; C10-C18-N19-O20 116°	0.26
3	C1-O2-C3-C4 -165°; C10-C18-N19-O20 -66°	2.95
4	C1-O2-C3-C4 -75°; C10-C18-N19-O20 116°	3.44
5	C1-O2-C3-C4 -166°; C10-C18-N19-O20 -66°	3.70

### CO[C@@H]1CC[C@@]23CCN[C@@]2(C#Cn2cnnc2)[C@@H]([N+](=O)[O-])C[C@H]13

conformer	shape	ΔE (kJ/mol)
1	C1-O2-C3-C4 -177°; C10-C18-N19-O20 163°	0.00
2	C1-O2-C3-C4 -79°; C10-C18-N19-O20 -18°	1.72
3	C1-O2-C3-C4 180°; C10-C18-N19-O20 120°	5.05